Proton affinities (computed, isolated molecules, 298.15 K, from a machine-learned potential, ±0.6 kcal/mol)

O=P(O)(O)OCC(O)[SiH3]:

ion formed: atom; proton affinity (kcal/mol)
OC([SiH3])COP(O)(O)=[OH+]: O; 213.0
O=P(O)(O)[OH+]CC(O)[SiH3]: O; 183.0

O=P(O)(O)OCC(O)c1ccc(C(F)(F)F)cc1:

OC(COP(O)(O)=[OH+])c1ccc(C(F)(F)F)cc1: O; 211.8
O=P(O)(O)[OH+]CC(O)c1ccc(C(F)(F)F)cc1: O; 182.2